# Bond strengths of CSC1CCC(C(F)(F)F)C(C(C)C)C1 (computed, isolated molecules, 298.15 K, some bonds left out, ±3 kJ/mol)

bond: radicals formed; bond dissociation enthalpy (kJ/mol)
C-F: CSC1CCC([C](F)F)C(C(C)C)C1 + [F]; 526
C-H: [CH2]C(C)C1CC(SC)CCC1C(F)(F)F + [H]; 423
C-H: CSC1[CH]CC(C(F)(F)F)C(C(C)C)C1 + [H]; 418
C-H: CSC1C[CH]C(C(F)(F)F)C(C(C)C)C1 + [H]; 417
C-H: CSC1[CH]C(C(C)C)C(C(F)(F)F)CC1 + [H]; 414
C-C: CSC1CC[CH]C(C(C)C)C1 + F[C](F)F; 411
C-H: CSC1CCC(C(F)(F)F)[C](C(C)C)C1 + [H]; 402
C-H: CSC1CCC(C(F)(F)F)C([C](C)C)C1 + [H]; 398
C-H: [CH2]SC1CCC(C(F)(F)F)C(C(C)C)C1 + [H]; 391
C-H: CS[C]1CCC(C(F)(F)F)C(C(C)C)C1 + [H]; 388
C-C: C[CH]C1CC(SC)CCC1C(F)(F)F + [CH3]; 364
C-C: CSC1C[CH]C(C(F)(F)F)CC1 + C[CH]C; 352
C-S: [CH3] + CC(C)C1CC([S])CCC1C(F)(F)F; 309
C-S: C[S] + CC(C)C1C[CH]CCC1C(F)(F)F; 305